# Electron affinities of radicals, calculated (isolated molecules, 298.15 K, machine-learned potential, ±0.5 kcal/mol)

| radical | anion | electron affinity (kcal/mol) |
| --- | --- | --- |
| N[C](S)C(=O)OCC=O | N[C-](S)C(=O)OCC=O | 37.6 |
| NC(S)C(=O)O[CH]C=O | NC(S)C(=O)O[CH-]C=O | 53.6 |
| NC([S])C(=O)OCC=O | NC([S-])C(=O)OCC=O | 66.8 |